Electron affinities of radicals (calculated, gas phase, 298.15 K, machine-learned potential, ±0.6 kcal/mol)

radical	anion	electron affinity (kcal/mol)
[CH2]C(=O)C1CC([N+](=O)[O-])CCC1=O	[CH2-]C(=O)C1CC([N+](=O)[O-])CCC1=O	62.4
CC(=O)[C]1CC([N+](=O)[O-])CCC1=O	CC(=O)[C-]1CC([N+](=O)[O-])CCC1=O	72.4
CC(=O)C1CC([N+](=O)[O-])C[CH]C1=O	CC(=O)C1CC([N+](=O)[O-])C[CH-]C1=O	59.6